## Calculated bond strengths (gas phase, 298.15 K, ±2 kJ/mol)

### Nc1nccc(CO)n1

{"bond": "C-H", "radicals_formed": "Nc1nccc([CH]O)n1 + [H]", "bond_dissociation_enthalpy_kj_per_mol": 333.1}
{"bond": "C-O", "radicals_formed": "[CH2]c1ccnc(N)n1 + [OH]", "bond_dissociation_enthalpy_kj_per_mol": 358.1}
{"bond": "C-C", "radicals_formed": "Nc1n[c]ccn1 + [CH2]O", "bond_dissociation_enthalpy_kj_per_mol": 407.1}
{"bond": "N-H", "radicals_formed": "[NH]c1nccc(CO)n1 + [H]", "bond_dissociation_enthalpy_kj_per_mol": 434.6}
{"bond": "O-H", "radicals_formed": "Nc1nccc(C[O])n1 + [H]", "bond_dissociation_enthalpy_kj_per_mol": 446.0}
{"bond": "C-H", "radicals_formed": "Nc1n[c]cc(CO)n1 + [H]", "bond_dissociation_enthalpy_kj_per_mol": 448.5}
{"bond": "C-N", "radicals_formed": "[NH2] + OCc1ccn[c]n1", "bond_dissociation_enthalpy_kj_per_mol": 468.1}
{"bond": "C-H", "radicals_formed": "Nc1nc[c]c(CO)n1 + [H]", "bond_dissociation_enthalpy_kj_per_mol": 485.4}

### O=C(O)Cc1ccnc(-c2cccs2)n1

{"bond": "C-C", "radicals_formed": "O=[C]O + [CH2]c1ccnc(-c2cccs2)n1", "bond_dissociation_enthalpy_kj_per_mol": 343.9}
{"bond": "C-H", "radicals_formed": "O=C(O)[CH]c1ccnc(-c2cccs2)n1 + [H]", "bond_dissociation_enthalpy_kj_per_mol": 364.6}
{"bond": "C-C", "radicals_formed": "[CH2]C(=O)O + [c]1ccnc(-c2cccs2)n1", "bond_dissociation_enthalpy_kj_per_mol": 398.0}
{"bond": "C-H", "radicals_formed": "O=C(O)Cc1c[c]nc(-c2cccs2)n1 + [H]", "bond_dissociation_enthalpy_kj_per_mol": 448.3}
{"bond": "C-O", "radicals_formed": "O=[C]Cc1ccnc(-c2cccs2)n1 + [OH]", "bond_dissociation_enthalpy_kj_per_mol": 459.9}
{"bond": "O-H", "radicals_formed": "[O]C(=O)Cc1ccnc(-c2cccs2)n1 + [H]", "bond_dissociation_enthalpy_kj_per_mol": 463.1}
{"bond": "C-H", "radicals_formed": "O=C(O)Cc1[c]cnc(-c2cccs2)n1 + [H]", "bond_dissociation_enthalpy_kj_per_mol": 484.3}
{"bond": "C-H", "radicals_formed": "O=C(O)Cc1ccnc(-c2c[c]cs2)n1 + [H]", "bond_dissociation_enthalpy_kj_per_mol": 484.9}
{"bond": "C-H", "radicals_formed": "O=C(O)Cc1ccnc(-c2[c]ccs2)n1 + [H]", "bond_dissociation_enthalpy_kj_per_mol": 487.0}
{"bond": "C-H", "radicals_formed": "O=C(O)Cc1ccnc(-c2cc[c]s2)n1 + [H]", "bond_dissociation_enthalpy_kj_per_mol": 492.5}
{"bond": "C-C", "radicals_formed": "O=C(O)Cc1ccn[c]n1 + [c]1cccs1", "bond_dissociation_enthalpy_kj_per_mol": 519.6}

### O=C(O)Cc1ccncn1

{"bond": "C-C", "radicals_formed": "O=[C]O + [CH2]c1ccncn1", "bond_dissociation_enthalpy_kj_per_mol": 342.5}
{"bond": "C-H", "radicals_formed": "O=C(O)[CH]c1ccncn1 + [H]", "bond_dissociation_enthalpy_kj_per_mol": 364.5}
{"bond": "C-C", "radicals_formed": "[CH2]C(=O)O + [c]1ccncn1", "bond_dissociation_enthalpy_kj_per_mol": 396.5}
{"bond": "C-H", "radicals_formed": "O=C(O)Cc1c[c]ncn1 + [H]", "bond_dissociation_enthalpy_kj_per_mol": 450.3}
{"bond": "C-H", "radicals_formed": "O=C(O)Cc1ccn[c]n1 + [H]", "bond_dissociation_enthalpy_kj_per_mol": 457.9}
{"bond": "C-O", "radicals_formed": "O=[C]Cc1ccncn1 + [OH]", "bond_dissociation_enthalpy_kj_per_mol": 459.1}
{"bond": "O-H", "radicals_formed": "[O]C(=O)Cc1ccncn1 + [H]", "bond_dissociation_enthalpy_kj_per_mol": 463.2}
{"bond": "C-H", "radicals_formed": "O=C(O)Cc1[c]cncn1 + [H]", "bond_dissociation_enthalpy_kj_per_mol": 481.1}

### O=C(O)c1ccnc(C2CC2)n1

{"bond": "C-C", "radicals_formed": "O=[C]O + [c]1ccnc(C2CC2)n1", "bond_dissociation_enthalpy_kj_per_mol": 419.2}
{"bond": "C-H", "radicals_formed": "O=C(O)c1ccnc([C]2CC2)n1 + [H]", "bond_dissociation_enthalpy_kj_per_mol": 431.4}
{"bond": "C-H", "radicals_formed": "O=C(O)c1c[c]nc(C2CC2)n1 + [H]", "bond_dissociation_enthalpy_kj_per_mol": 448.6}
{"bond": "C-H", "radicals_formed": "O=C(O)c1ccnc(C2[CH]C2)n1 + [H]", "bond_dissociation_enthalpy_kj_per_mol": 458.8}
{"bond": "O-H", "radicals_formed": "[O]C(=O)c1ccnc(C2CC2)n1 + [H]", "bond_dissociation_enthalpy_kj_per_mol": 473.3}
{"bond": "C-O", "radicals_formed": "O=[C]c1ccnc(C2CC2)n1 + [OH]", "bond_dissociation_enthalpy_kj_per_mol": 473.6}
{"bond": "C-C", "radicals_formed": "O=C(O)c1ccn[c]n1 + [CH]1CC1", "bond_dissociation_enthalpy_kj_per_mol": 483.2}
{"bond": "C-H", "radicals_formed": "O=C(O)c1[c]cnc(C2CC2)n1 + [H]", "bond_dissociation_enthalpy_kj_per_mol": 491.4}

### O=C(O)c1ccnc(CCO)n1

{"bond": "C-C", "radicals_formed": "[CH2]c1nccc(C(=O)O)n1 + [CH2]O", "bond_dissociation_enthalpy_kj_per_mol": 331.2}
{"bond": "C-H", "radicals_formed": "O=C(O)c1ccnc([CH]CO)n1 + [H]", "bond_dissociation_enthalpy_kj_per_mol": 380.4}
{"bond": "C-H", "radicals_formed": "O=C(O)c1ccnc(C[CH]O)n1 + [H]", "bond_dissociation_enthalpy_kj_per_mol": 404.0}
{"bond": "C-O", "radicals_formed": "[CH2]Cc1nccc(C(=O)O)n1 + [OH]", "bond_dissociation_enthalpy_kj_per_mol": 405.0}
{"bond": "C-C", "radicals_formed": "O=[C]O + OCCc1n[c]ccn1", "bond_dissociation_enthalpy_kj_per_mol": 417.0}
{"bond": "C-C", "radicals_formed": "O=C(O)c1ccn[c]n1 + [CH2]CO", "bond_dissociation_enthalpy_kj_per_mol": 442.3}
{"bond": "O-H", "radicals_formed": "[O]CCc1nccc(C(=O)O)n1 + [H]", "bond_dissociation_enthalpy_kj_per_mol": 448.5}
{"bond": "C-H", "radicals_formed": "O=C(O)c1c[c]nc(CCO)n1 + [H]", "bond_dissociation_enthalpy_kj_per_mol": 452.5}
{"bond": "C-O", "radicals_formed": "O=[C]c1ccnc(CCO)n1 + [OH]", "bond_dissociation_enthalpy_kj_per_mol": 473.2}
{"bond": "O-H", "radicals_formed": "[O]C(=O)c1ccnc(CCO)n1 + [H]", "bond_dissociation_enthalpy_kj_per_mol": 473.4}
{"bond": "C-H", "radicals_formed": "O=C(O)c1[c]cnc(CCO)n1 + [H]", "bond_dissociation_enthalpy_kj_per_mol": 491.8}

### O=C(O)c1nccc(Br)n1

{"bond": "C-Br", "radicals_formed": "O=C(O)c1n[c]ccn1 + [Br]", "bond_dissociation_enthalpy_kj_per_mol": 320.2}
{"bond": "C-C", "radicals_formed": "O=[C]O + Brc1ccn[c]n1", "bond_dissociation_enthalpy_kj_per_mol": 411.7}
{"bond": "C-H", "radicals_formed": "O=C(O)c1n[c]cc(Br)n1 + [H]", "bond_dissociation_enthalpy_kj_per_mol": 452.7}
{"bond": "C-O", "radicals_formed": "O=[C]c1nccc(Br)n1 + [OH]", "bond_dissociation_enthalpy_kj_per_mol": 457.9}
{"bond": "O-H", "radicals_formed": "[O]C(=O)c1nccc(Br)n1 + [H]", "bond_dissociation_enthalpy_kj_per_mol": 462.1}
{"bond": "C-H", "radicals_formed": "O=C(O)c1nc[c]c(Br)n1 + [H]", "bond_dissociation_enthalpy_kj_per_mol": 486.6}